A relaxed molecule: computed positions (Å); atoms in the order of the SMILES, hydrogens last

atom x y z
C1 3.621 0.331 -0.208
C2 2.691 1.096 -0.243
C3 1.542 2.003 -0.266
C4 0.928 2.201 1.096
C5 -0.180 1.604 1.552
C6 -0.985 0.584 0.860
C7 -2.374 0.620 0.962
C8 -3.146 -0.337 0.309
C9 -2.547 -1.342 -0.432
C10 -1.155 -1.398 -0.518
O11 -0.647 -2.425 -1.248
C12 0.763 -2.493 -1.358
C13 -0.374 -0.443 0.126
H14 4.450 -0.333 -0.178
H15 1.870 2.969 -0.653
H16 0.797 1.613 -0.961
H17 1.426 2.916 1.739
H18 -0.547 1.907 2.525
H19 -2.848 1.400 1.542
H20 -4.224 -0.300 0.382
H21 -3.131 -2.096 -0.938
H22 1.170 -1.591 -1.818
H23 0.971 -3.351 -1.988
H24 1.229 -2.635 -0.381
H25 0.702 -0.500 0.096

Bonds of each atom but hydrogen, with their lengths:
C1: C2 1.205, H14 1.063
C2: C1 1.205, C3 1.464
C3: C2 1.464, C4 1.507, H15 1.091, H16 1.091
C4: C3 1.507, C5 1.339, H17 1.083
C5: C4 1.339, C6 1.472, H18 1.083
C6: C5 1.472, C7 1.393, C13 1.402
C7: C6 1.393, C8 1.392, H19 1.081
C8: C7 1.392, C9 1.385, H20 1.081
C9: C8 1.385, C10 1.396, H21 1.080
C10: C9 1.396, O11 1.359, C13 1.392
O11: C10 1.359, C12 1.416
C12: O11 1.416, H22 1.091, H23 1.085, H24 1.092
C13: C6 1.402, C10 1.392, H25 1.078

Double bond: C4=C5
Triple bond: C1#C2
Aromatic bonds: C6:C7, C6:C13, C7:C8, C8:C9, C9:C10, C10:C13

SMILES: C#CC/C=C\c1cccc(OC)c1